## Vibrations (computed, gas phase, harmonic)

### Cc1nc2ccc(C3CC3)cc2[nH]1, C11H12N2

Frequencies (harmonic, cm-1): 49, 83, 104, 156, 165, 257, 264, 306, 329, 416, 425, 457, 460, 516, 607, 646, 673, 689, 734, 774, 796, 828, 832, 855, 855, 908, 929, 965, 968, 991, 1030, 1051, 1060, 1067, 1073, 1132, 1148, 1170, 1206, 1222, 1243, 1256, 1304, 1333, 1360, 1395, 1419, 1438, 1475, 1491, 1494, 1499, 1512, 1544, 1600, 1630, 1681, 3046, 3109, 3144, 3147, 3165, 3165, 3177, 3178, 3207, 3230, 3243, 3678
Zero-point energy: 546 kJ/mol
Entropy at 298.15 K (vibrations below 60 cm^-1 counted as 60): 432.2 J/(mol K)
Rotational constants (GHz): 2.957, 0.409, 0.370

### Cc1nc2ccc(N(C)C)cc2[nH]1, C10H13N3

Frequencies (harmonic, cm-1): 55, 85, 88, 156, 175, 194, 263, 285, 294, 315, 353, 406, 425, 432, 454, 492, 515, 590, 656, 672, 691, 749, 769, 828, 837, 864, 930, 964, 983, 994, 1032, 1066, 1080, 1122, 1146, 1151, 1179, 1217, 1240, 1258, 1298, 1317, 1366, 1377, 1409, 1432, 1446, 1476, 1492, 1494, 1497, 1500, 1506, 1512, 1521, 1542, 1599, 1629, 1680, 2951, 2968, 3044, 3083, 3092, 3107, 3130, 3159, 3162, 3196, 3212, 3215, 3679
Zero-point energy: 575 kJ/mol
Entropy at 298.15 K (vibrations below 60 cm^-1 counted as 60): 448.4 J/(mol K)
Rotational constants (GHz): 2.312, 0.440, 0.379

### Cc1nc2ccc(O)cc2[nH]1, C8H8N2O

Frequencies (harmonic, cm-1): 89, 108, 208, 237, 276, 302, 380, 381, 424, 444, 444, 490, 607, 632, 671, 692, 762, 791, 812, 844, 861, 946, 966, 990, 1032, 1067, 1137, 1164, 1213, 1242, 1255, 1308, 1340, 1383, 1420, 1438, 1491, 1493, 1502, 1548, 1608, 1647, 1689, 3046, 3109, 3164, 3169, 3208, 3211, 3677, 3850
Zero-point energy: 393 kJ/mol
Entropy at 298.15 K (vibrations below 60 cm^-1 counted as 60): 389.6 J/(mol K)
Rotational constants (GHz): 3.436, 0.715, 0.594

### Cc1nc2ccc(S(C)(=O)=O)cc2[nH]1, C9H10N2O2S

Frequencies (harmonic, cm-1): 38, 71, 75, 136, 145, 216, 228, 258, 264, 294, 321, 369, 406, 433, 457, 499, 504, 516, 571, 629, 674, 686, 711, 772, 787, 843, 856, 897, 940, 974, 975, 979, 992, 1031, 1069, 1088, 1142, 1179, 1224, 1246, 1305, 1312, 1351, 1368, 1382, 1410, 1429, 1460, 1463, 1485, 1493, 1495, 1519, 1591, 1625, 1671, 3050, 3060, 3115, 3166, 3168, 3176, 3201, 3208, 3216, 3673
Zero-point energy: 484 kJ/mol
Entropy at 298.15 K (vibrations below 60 cm^-1 counted as 60): 466.6 J/(mol K)
Rotational constants (GHz): 1.865, 0.321, 0.293

### Cc1nc2ccccc2[nH]1, C8H8N2

Frequencies (harmonic, cm-1): 75, 134, 253, 262, 316, 424, 437, 474, 502, 590, 629, 672, 678, 752, 778, 847, 860, 905, 946, 986, 989, 1020, 1039, 1068, 1133, 1165, 1217, 1251, 1298, 1334, 1382, 1420, 1438, 1488, 1494, 1502, 1528, 1596, 1637, 1675, 3048, 3111, 3166, 3184, 3194, 3204, 3213, 3677
Zero-point energy: 383 kJ/mol
Entropy at 298.15 K (vibrations below 60 cm^-1 counted as 60): 366.6 J/(mol K)
Rotational constants (GHz): 3.876, 1.028, 0.817